Geometry (computed, isolated molecules, Å, at the energy minimum)

NC/C=N/CCc1ccccc1, C10H14N2

26
NC/C=N/CCc1ccccc1
N -2.5414 -2.0534 1.5127
C -2.1473 -2.0218 0.1176
C -0.6824 -1.8273 -0.1602
N 0.1739 -1.7390 0.7689
C 1.5474 -1.4855 0.3795
C 1.9523 -0.0702 0.8037
C 1.1529 0.9791 0.0838
C 1.5252 1.3991 -1.1932
C 0.7617 2.3288 -1.8902
C -0.3925 2.8523 -1.3173
C -0.7745 2.4408 -0.0451
C -0.0063 1.5111 0.6477
H -2.2752 -1.1762 1.9427
H -1.9818 -2.7482 1.9920
H -2.6915 -1.2213 -0.3898
H -2.4665 -2.9481 -0.3671
H -0.3930 -1.7565 -1.2169
H 1.6938 -1.5986 -0.7025
H 2.1861 -2.2062 0.8909
H 3.0145 0.0620 0.5928
H 1.8117 0.0229 1.8805
H 2.4248 0.9972 -1.6431
H 1.0695 2.6476 -2.8763
H -0.9859 3.5770 -1.8563
H -1.6686 2.8450 0.4088
H -0.3070 1.1896 1.6364

Rotational constants (GHz): 1.376, 0.629, 0.510

NC/C=N\CCc1ccccc1, C10H14N2

26
NC/C=N\CCc1ccccc1
N -0.0502 0.4273 -2.4688
C -0.2341 1.5793 -1.5872
C -1.5719 1.4342 -0.9074
N -1.8879 1.5073 0.3218
C -0.8806 1.7531 1.3379
C -0.5883 0.4469 2.0840
C 0.0906 -0.5696 1.2078
C 1.4634 -0.4896 0.9650
C 2.0963 -1.4022 0.1291
C 1.3615 -2.4173 -0.4779
C -0.0067 -2.5059 -0.2466
C -0.6362 -1.5846 0.5865
H 0.1405 -0.3989 -1.9141
H 0.7537 0.5707 -3.0640
H -0.2792 2.4750 -2.2112
H 0.5751 1.7143 -0.8695
H -2.3794 1.2046 -1.6019
H 0.0534 2.1727 0.9557
H -1.3011 2.4711 2.0415
H 0.0447 0.6729 2.9436
H -1.5302 0.0459 2.4582
H 2.0418 0.2926 1.4416
H 3.1611 -1.3278 -0.0423
H 1.8523 -3.1332 -1.1219
H -0.5860 -3.2886 -0.7161
H -1.7026 -1.6504 0.7563

Rotational constants (GHz): 1.277, 0.830, 0.647